Geometry (calculated, isolated molecules, Å, at the energy minimum)

43
C13H21BrN4O3S
H 3.294 1.791 3.305
O -0.372 1.446 -1.366
H 0.745 0.420 -0.090
C 3.122 -0.719 -0.878
H -0.181 -1.288 1.355
H 1.221 0.187 -2.752
C -2.750 1.629 -0.978
C -1.308 0.228 0.534
S -0.221 -1.251 -1.525
H -0.370 -2.621 3.065
C -1.457 -2.623 2.997
H -3.717 1.654 -1.482
H -0.749 2.746 -3.578
C -1.978 -1.408 2.269
C 2.930 0.924 2.782
N 1.772 -0.925 2.417
H 2.952 0.359 -0.899
N -1.137 -0.969 1.270
H 4.195 -0.888 -0.788
H -1.790 0.696 -2.654
H -1.901 -2.651 3.987
H -1.764 -3.515 2.452
H 3.274 -1.238 -2.920
Br -0.915 1.802 1.751
N 2.065 0.056 3.309
C -2.700 0.426 -0.046
C -1.559 2.825 -2.856
H 0.968 -1.358 -3.544
H -2.493 2.980 -3.395
H -3.420 0.510 0.761
C -1.647 1.575 -2.016
H 2.519 -2.474 -1.927
N 3.257 0.560 1.553
C 2.561 -1.399 -2.108
H -2.929 -0.489 -0.601
C 2.522 -0.565 1.387
C -0.229 0.317 -0.561
O 2.475 -1.286 0.271
C 1.204 -0.891 -2.589
O -3.052 -0.901 2.519
H -2.651 2.551 -0.403
H 1.591 0.088 4.193
H -1.375 3.690 -2.220

Structure: CC(=O)N[C@]1(Br)CC[C@@H](C)O[C@@H]1SCCCOc1nc[nH]n1

25
C11H9N3OS
H 0.690 -0.833 -0.681
C 2.631 -0.212 -1.366
C 1.515 0.723 0.548
H 4.562 0.605 -1.831
C 3.688 1.538 -0.104
N -2.466 -1.787 0.655
N -1.738 -2.586 1.468
C 1.530 -0.174 -0.516
H 0.010 -2.212 2.543
S 0.162 0.886 1.685
H 2.587 2.269 1.589
H -3.308 -2.127 0.226
C -4.814 -0.060 -1.239
C -3.743 0.209 -0.758
H 2.639 -0.913 -2.189
N -2.562 0.490 -0.164
H 4.523 2.203 0.064
H -5.770 -0.255 -1.657
C -0.740 -1.818 1.878
C -1.963 -0.542 0.569
O -1.646 1.078 -1.089
C 2.598 1.580 0.755
H -1.272 1.805 -0.574
C -0.825 -0.508 1.353
C 3.710 0.640 -1.167

Structure: C#CN(O)c1[nH]ncc1Sc1ccccc1

27
C7H13N5O2
H 1.442 -0.031 -2.734
O -2.679 0.717 0.360
N 3.236 0.150 1.207
C -1.784 1.259 1.003
C 2.499 -1.544 0.162
N 3.479 -1.155 0.947
C -0.542 -1.490 -0.286
H -0.096 -2.483 -0.372
H -1.141 2.227 2.840
H 0.196 1.758 1.122
H -2.786 2.603 2.292
H -0.690 -1.282 0.778
O -1.750 -1.506 -0.991
H -0.154 -0.800 -2.892
H -1.027 0.971 -1.425
H -2.286 -0.774 -0.642
C 0.439 -0.456 -0.866
H 2.373 -2.529 -0.248
N 1.671 -0.514 -0.062
C 0.769 -0.778 -2.316
N 2.160 0.546 0.611
C -0.142 0.958 -0.794
H -2.447 1.032 3.003
H 0.583 1.662 -1.196
C -2.036 1.820 2.376
H 1.241 -1.756 -2.398
N -0.529 1.398 0.525

Structure: CC(=O)NC[C@](C)(CO)n1cnnn1

20
C6H6F3NO4
H 1.354 -2.031 -0.653
H -4.199 2.331 -0.829
F 2.796 -1.531 1.530
H -4.845 2.149 0.824
H 1.936 -1.210 -2.095
C 1.375 0.110 -0.533
O 1.999 0.976 0.018
H -0.405 1.185 0.893
F 4.796 -1.940 0.829
C -2.830 1.558 0.590
F 3.189 -3.309 0.403
C -4.216 1.705 0.061
O 3.323 -1.345 -0.627
N 0.013 0.197 -0.907
H -4.599 0.729 -0.230
C -0.722 0.795 -0.069
C 1.965 -1.201 -1.008
C 3.520 -2.015 0.517
O -2.024 0.974 -0.380
O -2.426 1.871 1.667

Structure: CC(=O)O/C=N/C(=O)COC(F)(F)F

28
C11H14ClNO
O 0.754 -0.120 3.071
C 0.552 1.099 -0.420
C 1.626 0.952 0.627
C 1.276 -0.856 2.250
C -0.171 1.806 -2.616
H 1.833 2.013 -1.873
H 2.128 -2.456 3.338
H -0.978 0.202 0.794
H 0.184 -3.959 3.262
H 1.378 1.526 1.518
C -1.738 0.790 -1.121
C -1.467 1.370 -2.364
C -0.747 0.656 -0.161
H 1.804 -2.881 1.653
C 0.090 -2.923 2.954
H -2.740 0.440 -0.905
H -2.154 1.859 -4.341
H -3.071 0.575 -3.553
N 1.785 -0.422 1.072
H 2.577 1.315 0.238
C 0.829 1.671 -1.655
C -2.556 1.520 -3.389
Cl -1.078 -2.893 1.597
H 2.038 -1.114 0.389
H -0.339 -2.326 3.751
C 1.417 -2.343 2.518
H 0.065 2.251 -3.575
H -3.300 2.246 -3.060

Structure: Cc1ccc(CNC(=O)CCCl)cc1